Calculated tautomeric equilibria (gas phase, 298.15 K, ±0.4 kcal/mol)

tautomer A,tautomer B,ΔH (A to B) (kcal/mol),ΔG (A to B) (kcal/mol),B at equilibrium (%)
O=C(O)CCCOO,OOCCC=C(O)O,22.7,22.3,<1
O=CCCOO,OC=CCOO,6.3,6.5,<1
CC(C=O)OS(C)(=O)=O,CC(=CO)OS(C)(=O)=O,4.9,5.1,<1